Relaxed molecules: calculated positions (Å); atoms in no particular order

atom,x (Å),y (Å),z (Å)
C1,-0.468,-1.250,0.196
F2,-3.435,2.295,0.950
C3,-2.149,0.464,0.230
C4,2.909,-0.404,0.877
C5,-0.188,0.733,-1.131
C6,0.289,-0.508,-0.705
C7,-1.687,-0.771,0.664
C8,-1.401,1.219,-0.670
H9,1.721,-0.860,-2.271
H10,1.735,-2.062,-0.967
H11,0.402,1.320,-1.822
H12,-2.268,-1.350,1.365
C13,2.753,-0.237,-0.548
H14,3.131,-0.676,3.117
H15,4.192,0.981,-0.672
F16,-3.906,0.369,1.795
H17,-1.765,2.181,-1.000
C18,3.022,-0.555,2.068
C19,-3.478,0.983,0.688
F20,-4.426,0.810,-0.246
C21,1.627,-1.001,-1.195
N22,3.493,0.526,-1.257
H23,-0.103,-2.210,0.538

Bonds of each atom but hydrogen, with their lengths:
C1: C6 1.391, C7 1.391, H23 1.082
F2: C19 1.339
C3: C7 1.388, C8 1.393, C19 1.498
C4: C13 1.443, C18 1.206
C5: C6 1.396, C8 1.386, H11 1.082
C6: C1 1.391, C5 1.396, C21 1.508
C7: C1 1.391, C3 1.388, H12 1.079
C8: C3 1.393, C5 1.386, H17 1.080
C13: C4 1.443, C21 1.507, N22 1.278
F16: C19 1.336
C18: C4 1.206, H14 1.062
C19: F2 1.339, C3 1.498, F16 1.336, F20 1.342
F20: C19 1.342
C21: C6 1.508, H9 1.089, H10 1.091, C13 1.507
N22: C13 1.278, H15 1.019

Double bond: C13=N22
Triple bond: C4#C18
Aromatic bonds: C1:C6, C1:C7, C3:C7, C3:C8, C5:C6, C5:C8

SMILES: C#CC(=N)Cc1ccc(C(F)(F)F)cc1

Atoms in the order of the SMILES: C18, C4, C13, N22, C21, C6, C1, C7, C3, C19, F16, F20, F2, C8, C5

atom,x (Å),y (Å),z (Å)
C1,-0.568,-0.724,2.641
C2,0.717,-1.228,0.537
H3,-3.038,1.266,-2.162
H4,-0.756,-2.480,1.513
H5,-1.891,2.289,-3.025
O6,0.387,-0.212,3.165
H7,1.564,-1.483,1.175
H8,0.906,0.888,0.873
C9,-2.061,1.284,-2.643
H10,1.741,1.865,-1.730
C11,-0.575,-1.423,1.310
H12,0.723,-1.910,-0.315
O13,2.492,1.633,-1.175
H14,-2.085,0.599,-3.489
H15,2.315,-0.410,-1.485
C16,-1.016,0.905,-1.697
C17,2.257,0.332,-0.680
H18,-1.689,-0.300,4.070
C19,-0.166,0.589,-0.899
C20,0.907,0.201,0.024
H21,3.054,0.128,0.033
H22,-1.436,-1.068,0.742
O23,-1.786,-0.746,3.219

Bonds of each atom but hydrogen, with their lengths:
C1: O6 1.204, C11 1.503, O23 1.348
C2: H7 1.091, C11 1.518, H12 1.091, C20 1.530
O6: C1 1.204
C9: H3 1.089, H5 1.089, H14 1.089, C16 1.460
C11: C1 1.503, C2 1.518, H4 1.091, H22 1.091
O13: H10 0.962, C17 1.412
C16: C9 1.460, C19 1.208
C17: O13 1.412, H15 1.096, C20 1.528, H21 1.089
C19: C16 1.208, C20 1.468
C20: C2 1.530, H8 1.092, C17 1.528, C19 1.468
O23: C1 1.348, H18 0.966

Double bond: C1=O6
Triple bond: C16#C19

C20 [C@H]: H8, C17, C2 anticlockwise seen from C19

SMILES: CC#C[C@H](CO)CCC(=O)O

Atoms in the order of the SMILES: C9, C16, C19, C20, C17, O13, C2, C11, C1, O6, O23